Computed bond lengths and angles (gas phase, atoms numbered as in the SMILES, hydrogens last):

**COCCC(=O)CP(C)C**

bond	length (Å)
C1-O2	1.409
O2-C3	1.412
C3-C4	1.516
C4-C5	1.516
C5=O6	1.214
C5-C7	1.501
C7-P8	1.857
P8-C9	1.834
P8-C10	1.835
C1-H11	1.086
C1-H12	1.094
C1-H13	1.094
C3-H14	1.096
C3-H15	1.096
C4-H16	1.089
C4-H17	1.089
C7-H18	1.090
C7-H19	1.092
C9-H20	1.089
C9-H21	1.089
C9-H22	1.091
C10-H23	1.089
C10-H24	1.091
C10-H25	1.089

angle	value (degrees)
C1-O2-C3	111.6
O2-C3-C4	108.1
C3-C4-C5	109.5
C4-C5-O6	120.6
C4-C5-C7	117.4
O6-C5-C7	122.0
C5-C7-P8	110.5
C7-P8-C9	98.6
C7-P8-C10	97.9
C9-P8-C10	99.5

**COCCC(=O)C[Si](C)(C)C**

bond	length (Å)
C1-O2	1.409
O2-C3	1.412
C3-C4	1.516
C4-C5	1.520
C5=O6	1.216
C5-C7	1.492
C7-Si8	1.894
Si8-C9	1.869
Si8-C10	1.862
Si8-C11	1.866
C1-H12	1.094
C1-H13	1.086
C1-H14	1.094
C3-H15	1.096
C3-H16	1.096
C4-H17	1.089
C4-H18	1.090
C7-H19	1.091
C7-H20	1.091
C9-H21	1.091
C9-H22	1.091
C9-H23	1.091
C10-H24	1.091
C10-H25	1.091
C10-H26	1.091
C11-H27	1.091
C11-H28	1.091
C11-H29	1.091

angle	value (degrees)
C1-O2-C3	111.5
O2-C3-C4	108.1
C3-C4-C5	109.8
C4-C5-O6	119.6
C4-C5-C7	117.8
O6-C5-C7	122.5
C5-C7-Si8	111.8
C7-Si8-C9	109.9
C7-Si8-C10	108.4
C7-Si8-C11	107.7
C9-Si8-C10	110.1
C9-Si8-C11	109.8
C10-Si8-C11	110.9